Computed positions (Å), a relaxed molecule. Atoms in the order of the SMILES, hydrogens last

## O=C(Cc1ccc(F)cc1)OC(=O)CC(F)(F)F

atom x y z
O1 1.450 1.216 3.242
C2 1.056 0.600 2.307
C3 1.910 -0.180 1.333
C4 1.562 0.113 -0.104
C5 0.962 -0.848 -0.915
C6 0.613 -0.557 -2.230
C7 0.877 0.708 -2.717
F8 0.543 1.001 -3.983
C9 1.477 1.688 -1.945
C10 1.816 1.380 -0.635
O11 -0.308 0.692 1.983
C12 -0.975 -0.415 1.563
O13 -0.621 -1.536 1.779
C14 -2.216 0.010 0.826
C15 -3.033 -1.144 0.306
F16 -2.343 -1.901 -0.550
F17 -4.103 -0.676 -0.350
F18 -3.477 -1.929 1.285
H19 2.938 0.094 1.560
H20 1.782 -1.239 1.547
H21 0.753 -1.831 -0.516
H22 0.143 -1.292 -2.867
H23 1.670 2.663 -2.368
H24 2.284 2.136 -0.016
H25 -1.922 0.634 -0.018
H26 -2.839 0.613 1.482